## Reaction enthalpies from bond strengths, calculated (isolated molecules, 298.15 K, bond dissociation enthalpies in kJ/mol, from a machine-learned potential, ±2 kJ/mol)

NCC=CCCN + BrBr -> NCCC=CCBr + NBr: ΔH 33 kJ/mol
  broken: C-N in NCC=CCCN 297, Br-Br in BrBr 192
  formed: C-Br in NCCC=CCBr 238, N-Br in NBr 218